# Enthalpies of isomers (calculated, gas phase, 298.15 K)

## C7H10F3NO2S (±0.03 eV)

isomer: relative enthalpy (eV)
C=C[C@@H](N/C=C\OC(F)(F)F)[S@](C)=O: 1.789
O=[N+]([O-])[C@@H]1CC[C@@H](S)C[C@H]1C(F)(F)F: 1.724
O=[N+]([O-])[C@@H]1C[C@H](C(F)(F)F)CC[C@H]1S: 1.622
C=C[C@@H](N/C=C/C(F)(F)F)S(C)(=O)=O: 1.087
FC(F)(F)O[C@@H]1C[C@@H]2COCN[C@@H]2S1: 0.000

## C8H13BN2O5 (±0.011 eV)

C#C[C@@](N)(NC)OC(=O)[C@@]1(B(O)O)C[C@H]1O: 0.127
C#C[C@@](N)(NC)OC(=O)[C@]1(B(O)O)C[C@@H]1O: 0.034
C#C[C@@](N)(NC)OC(=O)[C@@]1(B(O)O)C[C@@H]1O: 0.004
C#C[C@@](N)(NC)OC(=O)[C@]1(B(O)O)C[C@H]1O: 0.000

## C20H29N3O (±0.015 eV)

O=C(C[C@@H]1CCc2ncncc21)[C@]12CCCCC[C@@H]1NCCCC2: 0.084
O=C(C[C@@H]1CCc2ncncc21)[C@]12CCCCC[C@H]1NCCCC2: 0.065
O=C(C[C@@H]1CCc2ncncc21)[C@@]12CCCCC[C@@H]1NCCCC2: 0.038
O=C(C[C@@H]1CCc2ncncc21)[C@@]12CCCCC[C@H]1NCCCC2: 0.000

## C9H13N3O5 (±0.03 eV)

CC(C)[C@@H](CO)NC(=O)c1cc([N+](=O)[O-])on1: 2.887
CO[C@@](O)(C(N)=O)[C@@H]1C[C@H](CO)c2nonc21: 0.900
CO[C@@H]1CC[C@H](CNc2noc(C(=O)O)n2)O1: 0.000

## C8H13BN2O6 (±0.03 eV)

COc1onnc1[C@@H](C)CC(=O)OCB(O)O: 0.549
CNC(=O)[C@@]1(B(O)O)C[C@H](C(=O)C(C)=O)NO1: 0.000

## C12H8F3N (±0.03 eV)

N#Cc1ccc(C=C=CCC(F)(F)F)cc1: 1.620
N#Cc1ccc(/C=C/C=C/C(F)(F)F)cc1: 1.091
N#C/C=C\C=C\c1ccc(C(F)(F)F)cc1: 1.061
Fc1ccc(-c2cccnc2C(F)F)cc1: 0.661
C=Cc1ccc2ccc(C(F)(F)F)nc2c1: 0.404
C=Cc1ccc2ccc(C(F)(F)F)cc2n1: 0.296
FC(F)(F)c1ccc(-c2ccccc2)cn1: 0.103
3-(4-(trifluoromethyl)phenyl)pyridine, FC(F)(F)c1ccc(-c2cccnc2)cc1: 0.085
FC(F)(F)c1cc(-c2ccccc2)ccn1: 0.083
FC(F)(F)c1ccnc(-c2ccccc2)c1: 0.059
FC(F)(F)c1cccc(-c2ccccc2)n1: 0.027
2-(4-(trifluoromethyl)phenyl)pyridine, FC(F)(F)c1ccc(-c2ccccn2)cc1: 0.000

## C11H13BF3NO2 (±0.012 eV)

CN(/C=C\c1ccc(C(F)(F)F)cc1)CB(O)O: 0.167
CN(/C=C/c1ccc(C(F)(F)F)cc1)CB(O)O: 0.000

## C4H7ClO3 (±0.016 eV)

OO[C@@H]1C[C@@H](Cl)CO1: 2.999
O=CCOCOCCl: 1.450
COC(=O)COCCl: 0.614
CC(=O)OCOCCl: 0.293
O=C(O)COCCCl: 0.272
COC(=O)OCCCl: 0.066
O=C(O)CCOCCl: 0.035
CCOC(=O)OCCl: 0.000